Calculated positions (Å) and forces (eV/Å, ±0.009), one bond to hydrogen stretched or pressed. Atoms in the order of the SMILES, hydrogens last

molecule	bond	relaxed length (Å)	length (Å)	force on H, away from its neighbour (eV/Å)	energy above the relaxed shape (eV)
C#CCCSCN	C6–H13	1.089	1.197	-2.625	0.159
CC#CC=C=CC[SiH3]	Si8–H17	1.476	1.300	4.818	0.371
CC(=C=O)CCC#N	C5–H12	1.093	0.962	6.243	0.358
CC#C[C@H](Br)CC(N)=O	N8–H17	1.001	0.922	4.887	0.179
C=C(C)/C=N\C(=O)COC	C1–H12	1.080	0.994	3.870	0.152
C=C/C=C(\C=C)C(=O)Cl	C2–H12	1.080	1.296	-4.199	0.554
COCc1cccc(C[Si](C)(C)C)c1	C9–H24	1.093	1.005	3.670	0.148
COC[C@H](NNC(C)=O)C(=O)O	C8–H22	1.088	1.196	-2.679	0.161

C#CCCSCN

16
positions, forces
C 0.435 2.299 -0.654 -0.007 0.008 -0.025
C 0.685 1.538 0.247 0.003 -0.018 0.033
C 1.024 0.600 1.317 0.013 0.007 0.003
C 0.898 -0.867 0.896 -0.001 0.014 -0.021
S -0.766 -1.561 0.928 -0.084 -0.013 -0.051
C -1.592 -0.676 -0.450 -2.081 -1.092 -0.115
N -0.971 -0.737 -1.744 -0.121 -0.116 0.040
H 0.204 2.972 -1.442 -0.004 0.005 -0.002
H 2.055 0.794 1.620 0.001 -0.001 -0.002
H 0.391 0.785 2.185 -0.001 0.002 -0.001
H 1.452 -1.490 1.598 -0.003 -0.006 0.017
H 1.342 -1.019 -0.088 0.005 -0.001 -0.002
H -2.671 -1.194 -0.486 2.357 1.153 0.093
H -1.723 0.365 -0.173 -0.089 -0.018 -0.001
H -0.134 -0.172 -1.767 0.025 0.040 0.024
H -0.726 -1.687 -1.991 -0.013 0.037 0.010

CC#CC=C=CC[SiH3]

18
positions, forces
C -3.082 -2.710 -0.343 0.009 0.009 0.000
C -2.431 -1.437 -0.638 -0.020 -0.047 0.005
C -1.881 -0.388 -0.872 0.014 0.026 -0.003
C -1.255 0.858 -1.178 0.024 0.025 0.003
C -0.267 1.366 -0.470 -0.022 -0.010 -0.006
C 0.723 1.867 0.219 0.012 -0.016 -0.005
C 2.176 1.560 -0.028 -0.016 -0.039 -0.056
Si 2.831 0.363 1.263 0.720 -1.758 -4.234
H -3.653 -2.644 0.581 -0.002 -0.002 -0.005
H -3.762 -2.989 -1.145 0.005 0.000 0.008
H -2.344 -3.502 -0.230 -0.008 0.007 -0.004
H -1.621 1.406 -2.039 0.000 -0.004 0.006
H 0.488 2.514 1.058 -0.009 0.014 0.007
H 2.306 1.120 -1.016 -0.005 0.019 -0.023
H 2.764 2.479 0.006 0.013 0.020 -0.003
H 2.125 -0.927 1.145 0.004 -0.031 -0.047
H 2.629 0.849 2.452 -0.750 1.806 4.403
H 4.281 0.146 1.077 0.030 -0.019 -0.047

CC(=C=O)CCC#N

15
positions, forces
C -1.312 1.056 -0.716 -0.038 -0.044 -0.006
C 0.043 0.412 -0.841 0.078 0.127 -0.022
C 1.045 1.078 -1.372 0.004 0.016 0.009
O 1.928 1.661 -1.858 -0.010 -0.004 -0.001
C 0.275 -0.983 -0.330 3.894 3.625 2.622
C 0.082 -1.104 1.188 0.091 0.089 0.076
C 1.022 -0.259 1.924 -0.005 -0.004 0.025
N 1.777 0.415 2.483 -0.017 -0.015 -0.014
H -2.075 0.424 -1.174 0.007 0.025 0.010
H -1.585 1.213 0.328 0.002 -0.001 0.001
H -1.340 2.024 -1.211 0.001 0.010 -0.006
H -0.347 -1.584 -0.750 -4.051 -3.883 -2.736
H 1.277 -1.323 -0.590 0.045 0.070 0.048
H 0.226 -2.137 1.505 -0.004 -0.013 -0.001
H -0.930 -0.816 1.469 0.002 0.002 -0.004

CC#C[C@H](Br)CC(N)=O

17
positions, forces
C 3.256 0.494 1.974 -0.008 -0.011 -0.020
C 2.141 0.477 1.033 -0.033 0.000 -0.029
C 1.227 0.477 0.246 0.034 -0.005 0.036
C 0.117 0.444 -0.683 0.017 -0.005 -0.019
Br -0.716 2.227 -0.775 -0.007 0.002 -0.002
C -0.946 -0.572 -0.301 0.003 0.010 0.014
C -1.960 -0.722 -1.420 -0.014 -0.059 -0.125
N -3.262 -0.734 -1.036 1.220 -1.540 -4.331
O -1.609 -0.874 -2.573 0.018 0.010 0.038
H 3.426 1.505 2.339 0.004 0.013 0.012
H 3.050 -0.148 2.827 -0.001 0.000 0.011
H 4.168 0.146 1.494 0.007 -0.001 -0.001
H 0.448 0.258 -1.702 -0.009 0.007 0.014
H -0.457 -1.540 -0.178 -0.008 0.004 -0.003
H -1.403 -0.298 0.649 -0.006 -0.001 -0.004
H -3.955 -0.742 -1.763 0.059 -0.031 -0.024
H -3.506 -0.424 -0.203 -1.278 1.606 4.435

C=C(C)/C=N\C(=O)COC

21
positions, forces
C -1.699 -2.190 1.438 1.757 -0.278 -3.266
C -1.314 -1.093 0.772 0.050 -0.042 -0.105
C -1.538 0.293 1.292 0.001 -0.019 0.013
C -0.629 -1.310 -0.510 0.019 0.091 -0.035
N -0.221 -0.452 -1.356 -0.020 -0.038 0.024
C -0.369 0.925 -1.312 0.056 -0.018 0.020
O -1.322 1.504 -1.781 -0.040 0.024 -0.019
C 0.833 1.704 -0.785 -0.013 -0.021 -0.013
O 1.672 0.979 0.073 0.019 -0.011 0.008
C 2.719 0.308 -0.605 0.000 0.027 -0.002
H -1.510 -3.179 1.040 0.024 0.049 -0.044
H -2.168 -2.127 2.312 -1.829 0.241 3.402
H -0.586 0.814 1.401 0.004 0.002 0.000
H -2.165 0.873 0.618 -0.008 0.008 -0.007
H -2.016 0.251 2.267 -0.007 0.008 0.013
H -0.446 -2.353 -0.759 0.003 -0.022 0.003
H 0.426 2.548 -0.233 -0.001 0.012 0.003
H 1.379 2.097 -1.649 -0.002 0.005 -0.002
H 3.302 -0.210 0.150 0.001 -0.007 0.010
H 2.332 -0.414 -1.325 -0.007 -0.003 -0.009
H 3.360 1.026 -1.124 -0.008 -0.007 0.003

C=C/C=C(\C=C)C(=O)Cl

16
positions, forces
C -0.452 -2.692 -0.742 -0.235 0.035 0.082
C -0.513 -1.472 -0.190 -3.121 1.110 1.612
C 0.634 -0.588 -0.183 -0.227 0.086 0.096
C 0.655 0.689 0.259 0.011 0.046 0.005
C -0.512 1.448 0.739 0.025 0.009 -0.005
C -1.698 1.470 0.126 -0.011 0.030 -0.014
C 1.922 1.452 0.347 -0.021 0.039 0.020
O 2.027 2.535 0.828 0.009 -0.036 -0.020
Cl 3.381 0.660 -0.322 -0.006 -0.003 0.003
H 0.451 -3.042 -1.226 0.018 0.041 0.002
H -1.301 -3.358 -0.730 0.021 -0.010 0.004
H -1.607 -1.067 0.375 3.552 -1.323 -1.808
H 1.563 -1.013 -0.538 -0.018 -0.042 0.010
H -0.350 2.059 1.618 -0.001 -0.001 0.008
H -1.871 0.930 -0.794 -0.001 0.016 0.012
H -2.513 2.056 0.526 0.006 0.003 -0.006

COCc1cccc(C[Si](C)(C)C)c1

34
positions, forces
C 2.327 -2.616 -1.084 -0.013 0.014 -0.017
O 2.998 -1.443 -1.491 0.005 0.011 0.007
C 3.503 -0.714 -0.390 0.024 0.001 -0.022
C 2.419 -0.106 0.464 -0.008 -0.006 0.019
C 2.443 -0.227 1.849 -0.015 0.020 0.012
C 1.436 0.356 2.615 0.021 -0.011 -0.011
C 0.401 1.044 1.999 0.009 -0.011 0.026
C 0.354 1.171 0.607 -0.052 -0.040 0.066
C -0.797 1.857 -0.066 -1.038 -1.419 2.973
Si -2.215 0.675 -0.460 -0.023 -0.024 0.063
C -2.868 -0.055 1.130 -0.025 -0.006 -0.011
C -3.564 1.639 -1.321 -0.001 0.000 -0.007
C -1.593 -0.690 -1.573 -0.006 0.031 -0.029
C 1.375 0.591 -0.143 -0.003 0.010 -0.017
H 1.470 -2.387 -0.446 -0.005 -0.002 0.003
H 1.980 -3.113 -1.985 0.000 -0.006 -0.002
H 3.002 -3.281 -0.539 0.012 -0.016 0.013
H 4.128 0.068 -0.822 -0.010 -0.007 0.004
H 4.141 -1.357 0.229 -0.001 0.003 0.004
H 3.245 -0.774 2.330 0.000 -0.007 -0.006
H 1.456 0.263 3.693 0.001 0.005 -0.001
H -0.384 1.487 2.600 0.006 0.002 -0.005
H -1.185 2.659 0.567 -0.023 -0.045 0.053
H -0.495 2.281 -0.926 1.112 1.534 -3.143
H -3.704 -0.728 0.932 0.004 0.003 0.005
H -3.221 0.724 1.808 0.001 -0.006 -0.005
H -2.095 -0.625 1.647 0.011 -0.001 0.006
H -3.203 2.077 -2.253 -0.002 0.002 0.003
H -4.411 0.996 -1.563 0.004 0.002 0.001
H -3.932 2.451 -0.692 0.002 -0.003 -0.002
H -0.808 -1.267 -1.084 0.021 -0.015 0.011
H -1.181 -0.290 -2.501 -0.010 -0.011 0.012
H -2.402 -1.374 -1.834 0.001 0.000 0.000
H 1.358 0.666 -1.224 0.001 -0.005 -0.002

COC[C@H](NNC(C)=O)C(=O)O

24
positions, forces
C -1.257 3.053 1.033 0.003 -0.016 -0.001
O -0.693 1.874 0.505 0.012 0.000 0.019
C 0.191 1.272 1.428 -0.007 -0.016 -0.025
C 0.673 -0.010 0.793 -0.013 0.030 0.002
N -0.466 -0.921 0.574 -0.011 -0.013 -0.002
N -0.827 -1.024 -0.767 0.042 -0.013 0.012
C -0.027 -1.643 -1.660 -0.115 0.105 0.046
C -0.498 -1.644 -3.085 -1.917 1.385 -0.325
O 1.015 -2.195 -1.314 -0.010 -0.005 -0.049
C 1.752 -0.688 1.630 0.000 -0.028 -0.020
O 2.158 -0.239 2.667 0.002 0.015 0.018
O 2.214 -1.831 1.119 0.007 -0.003 0.016
H -0.482 3.786 1.275 0.006 0.007 0.000
H -1.917 3.467 0.276 -0.007 0.009 -0.008
H -1.833 2.841 1.938 -0.006 -0.001 0.004
H -0.322 1.048 2.368 -0.006 0.003 0.005
H 1.036 1.930 1.644 0.014 0.006 0.003
H 1.123 0.231 -0.174 0.001 0.001 -0.005
H -0.251 -1.855 0.896 0.007 -0.005 0.001
H -1.612 -0.468 -1.052 -0.004 0.005 -0.009
H 0.315 -1.298 -3.717 -0.062 0.066 -0.021
H -1.460 -0.954 -3.252 2.151 -1.556 0.363
H -0.736 -2.666 -3.372 -0.084 0.027 -0.019
H 1.814 -2.002 0.237 -0.003 0.000 -0.005